Computed conformers (isolated molecules, atoms numbered as in the SMILES, hydrogens last, machine-learned potential, ±0.4 kJ/mol):

**N[C@H](CF)C[C@H]1CO1**

| conformer | shape | ΔE (kJ/mol) |
| --- | --- | --- |
| 1 | H9-N1-C2-C3 -56°; N1-C2-C3-F4 62°; N1-C2-C5-C6 -174°; C2-C5-C6-C7 -150° | 0.00 |
| 2 | H9-N1-C2-C3 -167°; N1-C2-C3-F4 62°; N1-C2-C5-C6 -58°; C2-C5-C6-C7 -137° | 0.50 |
| 3 | H9-N1-C2-C3 -51°; N1-C2-C3-F4 -178°; N1-C2-C5-C6 76°; C2-C5-C6-C7 -132°; hydrogen bond N1-H···O8 2.25 Å | 3.08 |
| 4 | H9-N1-C2-C3 177°; N1-C2-C3-F4 -62°; N1-C2-C5-C6 -169°; C2-C5-C6-C7 -148° | 4.02 |
| 5 | H9-N1-C2-C3 62°; N1-C2-C3-F4 56°; N1-C2-C5-C6 -64°; C2-C5-C6-C7 98° | 4.45 |

**N[C@H](CF)C[C@@H]1CO1**

| conformer | shape | ΔE (kJ/mol) |
| --- | --- | --- |
| 1 | H9-N1-C2-C3 -79°; N1-C2-C3-F4 175°; N1-C2-C5-C6 -73°; C2-C5-C6-C7 142°; hydrogen bond N1-H···O8 2.21 Å | 0.00 |
| 2 | H9-N1-C2-C3 -52°; N1-C2-C3-F4 64°; N1-C2-C5-C6 64°; C2-C5-C6-C7 150° | 0.69 |
| 3 | H9-N1-C2-C3 -174°; N1-C2-C3-F4 178°; N1-C2-C5-C6 -65°; C2-C5-C6-C7 146° | 4.28 |
| 4 | H9-N1-C2-C3 61°; N1-C2-C3-F4 57°; N1-C2-C5-C6 -62°; C2-C5-C6-C7 -95° | 4.67 |
| 5 | H9-N1-C2-C3 -180°; N1-C2-C3-F4 -68°; N1-C2-C5-C6 -178°; C2-C5-C6-C7 133° | 4.86 |

**C[C@H](c1cnccn1)c1c[nH]cn1**

| conformer | shape | ΔE (kJ/mol) |
| --- | --- | --- |
| 1 | C1-C2-C3-C4 -70°; C1-C2-C9-C10 -130° | 0.00 |
| 2 | C1-C2-C3-C4 -104°; C1-C2-C9-C10 8° | 1.50 |
| 3 | C1-C2-C3-C4 154°; C1-C2-C9-C10 14° | 1.82 |

**C=CO[C@H](/C=C/c1ccccc1)SC**

| conformer | shape | ΔE (kJ/mol) |
| --- | --- | --- |
| 1 | C1-C2-O3-C4 -170°; C2-O3-C4-C5 -171°; O3-C4-C5-C6 -9°; C5-C6-C7-C8 8°; O3-C4-S13-C14 58° | 0.00 |
| 2 | C1-C2-O3-C4 -177°; C2-O3-C4-C5 68°; O3-C4-C5-C6 7°; C5-C6-C7-C8 -169°; O3-C4-S13-C14 -58° | 4.72 |
| 3 | C1-C2-O3-C4 4°; C2-O3-C4-C5 -81°; O3-C4-C5-C6 136°; C5-C6-C7-C8 6°; O3-C4-S13-C14 -60° | 6.05 |
| 4 | C1-C2-O3-C4 -4°; C2-O3-C4-C5 -158°; O3-C4-C5-C6 129°; C5-C6-C7-C8 -16°; O3-C4-S13-C14 64° | 6.46 |
| 5 | C1-C2-O3-C4 -164°; C2-O3-C4-C5 63°; O3-C4-C5-C6 121°; C5-C6-C7-C8 -11°; O3-C4-S13-C14 -55° | 8.24 |

**C=CO[C@H](/C=C\c1ccccc1)SC**

| conformer | shape | ΔE (kJ/mol) |
| --- | --- | --- |
| 1 | C1-C2-O3-C4 -3°; C2-O3-C4-C5 -159°; O3-C4-C5-C6 137°; C5-C6-C7-C8 -143°; O3-C4-S13-C14 70° | 0.00 |
| 2 | C1-C2-O3-C4 1°; C2-O3-C4-C5 -79°; O3-C4-C5-C6 134°; C5-C6-C7-C8 -139°; O3-C4-S13-C14 68° | 1.03 |
| 3 | C1-C2-O3-C4 -164°; C2-O3-C4-C5 63°; O3-C4-C5-C6 131°; C5-C6-C7-C8 -144°; O3-C4-S13-C14 -56° | 1.87 |
| 4 | C1-C2-O3-C4 174°; C2-O3-C4-C5 -76°; O3-C4-C5-C6 134°; C5-C6-C7-C8 -142°; O3-C4-S13-C14 -62° | 2.77 |
| 5 | C1-C2-O3-C4 -5°; C2-O3-C4-C5 -158°; O3-C4-C5-C6 129°; C5-C6-C7-C8 -49°; O3-C4-S13-C14 -168° | 5.18 |

**CSC/C(O)=C/c1ccc([N+](=O)[O-])cc1**

| conformer | shape | ΔE (kJ/mol) |
| --- | --- | --- |
| 1 | C1-S2-C3-C4 -61°; S2-C3-C4-O5 -46°; C3-C4-O5-H21 17°; C4-C6-C7-C8 -5°; C9-C10-N11-O12 -178° | 0.00 |
| 2 | C1-S2-C3-C4 -153°; S2-C3-C4-O5 52°; C3-C4-O5-H21 -20°; C4-C6-C7-C8 3°; C9-C10-N11-O12 180° | 11.83 |
| 3 | C1-S2-C3-C4 -70°; S2-C3-C4-O5 -74°; C3-C4-O5-H21 -174°; C4-C6-C7-C8 -142°; C9-C10-N11-O12 180° | 16.34 |